Bond strengths, calculated (gas phase, 298.15 K, from a machine-learned potential, ±0.02 eV)

C=CC=CCOC:

{"bond": "C-C", "radicals_formed": "[CH]=C (vinyl radical) + [CH]=CCOC", "bond_dissociation_enthalpy_ev": 5.038}
{"bond": "C-H", "radicals_formed": "[CH]=CC=CCOC + [H] (hydrogen atom)", "bond_dissociation_enthalpy_ev": 4.848}
{"bond": "C-H", "radicals_formed": "C=CC=[C]COC + [H] (hydrogen atom)", "bond_dissociation_enthalpy_ev": 4.781}
{"bond": "C-H", "radicals_formed": "C=C[C]=CCOC + [H] (hydrogen atom)", "bond_dissociation_enthalpy_ev": 4.424}
{"bond": "C-H", "radicals_formed": "C=[C]C=CCOC + [H] (hydrogen atom)", "bond_dissociation_enthalpy_ev": 4.396}
{"bond": "C-C", "radicals_formed": "[CH]=CC=C + [CH2]OC", "bond_dissociation_enthalpy_ev": 4.248}
{"bond": "C-H", "radicals_formed": "[CH2]OCC=CC=C + [H] (hydrogen atom)", "bond_dissociation_enthalpy_ev": 4.182}
{"bond": "C-O", "radicals_formed": "C=CC=CC[O] + [CH3] (methyl radical)", "bond_dissociation_enthalpy_ev": 3.639}
{"bond": "C-H", "radicals_formed": "C=CC=C[CH]OC + [H] (hydrogen atom)", "bond_dissociation_enthalpy_ev": 3.284}
{"bond": "C-O", "radicals_formed": "[CH2]C=CC=C + C[O] (methoxy radical)", "bond_dissociation_enthalpy_ev": 2.819}

C=CC=CCl:

{"bond": "C-C", "radicals_formed": "[CH]=C (vinyl radical) + [CH]=CCl", "bond_dissociation_enthalpy_ev": 5.073}
{"bond": "C-H", "radicals_formed": "[CH]=CC=CCl + [H] (hydrogen atom)", "bond_dissociation_enthalpy_ev": 4.870}
{"bond": "C-H", "radicals_formed": "C=CC=[C]Cl + [H] (hydrogen atom)", "bond_dissociation_enthalpy_ev": 4.750}
{"bond": "C-H", "radicals_formed": "C=C[C]=CCl + [H] (hydrogen atom)", "bond_dissociation_enthalpy_ev": 4.494}
{"bond": "C-H", "radicals_formed": "C=[C]C=CCl + [H] (hydrogen atom)", "bond_dissociation_enthalpy_ev": 4.364}
{"bond": "C-Cl", "radicals_formed": "[CH]=CC=C + [Cl] (chlorine atom)", "bond_dissociation_enthalpy_ev": 4.158}

C=CC=CO:

{"bond": "C-C", "radicals_formed": "[CH]=C (vinyl radical) + [CH]=CO", "bond_dissociation_enthalpy_ev": 5.075}
{"bond": "C-H", "radicals_formed": "[CH]=CC=CO + [H] (hydrogen atom)", "bond_dissociation_enthalpy_ev": 4.851}
{"bond": "C-O", "radicals_formed": "[CH]=CC=C + [OH] (hydroxyl radical)", "bond_dissociation_enthalpy_ev": 4.771}
{"bond": "C-H", "radicals_formed": "C=CC=[C]O + [H] (hydrogen atom)", "bond_dissociation_enthalpy_ev": 4.771}
{"bond": "C-H", "radicals_formed": "C=C[C]=CO + [H] (hydrogen atom)", "bond_dissociation_enthalpy_ev": 4.548}
{"bond": "C-H", "radicals_formed": "C=[C]C=CO + [H] (hydrogen atom)", "bond_dissociation_enthalpy_ev": 4.304}
{"bond": "O-H", "radicals_formed": "C=CC=C[O] + [H] (hydrogen atom)", "bond_dissociation_enthalpy_ev": 3.284}

C=CC=CS(C)(=O)=O:

{"bond": "C-C", "radicals_formed": "[CH]=C (vinyl radical) + [CH]=CS(C)(=O)=O", "bond_dissociation_enthalpy_ev": 5.056}
{"bond": "C-H", "radicals_formed": "[CH]=CC=CS(C)(=O)=O + [H] (hydrogen atom)", "bond_dissociation_enthalpy_ev": 4.870}
{"bond": "C-H", "radicals_formed": "C=CC=[C]S(C)(=O)=O + [H] (hydrogen atom)", "bond_dissociation_enthalpy_ev": 4.865}
{"bond": "C-H", "radicals_formed": "[CH2]S(=O)(=O)C=CC=C + [H] (hydrogen atom)", "bond_dissociation_enthalpy_ev": 4.507}
{"bond": "C-H", "radicals_formed": "C=[C]C=CS(C)(=O)=O + [H] (hydrogen atom)", "bond_dissociation_enthalpy_ev": 4.460}
{"bond": "C-H", "radicals_formed": "C=C[C]=CS(C)(=O)=O + [H] (hydrogen atom)", "bond_dissociation_enthalpy_ev": 4.449}
{"bond": "C-S", "radicals_formed": "[CH]=CC=C + C[S](=O)=O", "bond_dissociation_enthalpy_ev": 3.555}
{"bond": "C-S", "radicals_formed": "C=CC=C[S](=O)=O + [CH3] (methyl radical)", "bond_dissociation_enthalpy_ev": 3.115}

C=CC=Cc1ccc(C#N)cc1:

{"bond": "C-C", "radicals_formed": "C=CC=Cc1cc[c]cc1 + [C]#N", "bond_dissociation_enthalpy_ev": 5.825}
{"bond": "C-C", "radicals_formed": "[CH]=CC=C + N#Cc1cc[c]cc1", "bond_dissociation_enthalpy_ev": 5.148}
{"bond": "C-C", "radicals_formed": "[CH]=C (vinyl radical) + [CH]=Cc1ccc(C#N)cc1", "bond_dissociation_enthalpy_ev": 5.066}
{"bond": "C-H", "radicals_formed": "C=CC=Cc1c[c]c(C#N)cc1 + [H] (hydrogen atom)", "bond_dissociation_enthalpy_ev": 4.959}
{"bond": "C-H", "radicals_formed": "C=CC=Cc1[c]cc(C#N)cc1 + [H] (hydrogen atom)", "bond_dissociation_enthalpy_ev": 4.884}
{"bond": "C-H", "radicals_formed": "[CH]=CC=Cc1ccc(C#N)cc1 + [H] (hydrogen atom)", "bond_dissociation_enthalpy_ev": 4.854}
{"bond": "C-H", "radicals_formed": "C=CC=[C]c1ccc(C#N)cc1 + [H] (hydrogen atom)", "bond_dissociation_enthalpy_ev": 4.531}
{"bond": "C-H", "radicals_formed": "C=C[C]=Cc1ccc(C#N)cc1 + [H] (hydrogen atom)", "bond_dissociation_enthalpy_ev": 4.435}
{"bond": "C-H", "radicals_formed": "C=[C]C=Cc1ccc(C#N)cc1 + [H] (hydrogen atom)", "bond_dissociation_enthalpy_ev": 4.182}

C=CCC=CC=CC=O:

{"bond": "C-C", "radicals_formed": "[CH]=CCC=C + [CH]=CC=O", "bond_dissociation_enthalpy_ev": 5.168}
{"bond": "C-H", "radicals_formed": "C=CCC=CC=[C]C=O + [H] (hydrogen atom)", "bond_dissociation_enthalpy_ev": 4.918}
{"bond": "C-H", "radicals_formed": "[CH]=CCC=CC=CC=O + [H] (hydrogen atom)", "bond_dissociation_enthalpy_ev": 4.831}
{"bond": "C-H", "radicals_formed": "C=CC[C]=CC=CC=O + [H] (hydrogen atom)", "bond_dissociation_enthalpy_ev": 4.728}
{"bond": "C-H", "radicals_formed": "C=[C]CC=CC=CC=O + [H] (hydrogen atom)", "bond_dissociation_enthalpy_ev": 4.696}
{"bond": "C-H", "radicals_formed": "C=CCC=C[C]=CC=O + [H] (hydrogen atom)", "bond_dissociation_enthalpy_ev": 4.453}
{"bond": "C-H", "radicals_formed": "C=CCC=[C]C=CC=O + [H] (hydrogen atom)", "bond_dissociation_enthalpy_ev": 4.322}
{"bond": "C-C", "radicals_formed": "[CH]=CC=CCC=C + [CH]=O (formyl radical)", "bond_dissociation_enthalpy_ev": 4.304}
{"bond": "C-H", "radicals_formed": "C=CCC=CC=C[C]=O + [H] (hydrogen atom)", "bond_dissociation_enthalpy_ev": 3.918}
{"bond": "C-C", "radicals_formed": "[CH2]C=C (allyl radical) + [CH]=CC=CC=O", "bond_dissociation_enthalpy_ev": 3.809}
{"bond": "C-C", "radicals_formed": "[CH]=C (vinyl radical) + [CH2]C=CC=CC=O", "bond_dissociation_enthalpy_ev": 3.433}
{"bond": "C-H", "radicals_formed": "C=C[CH]C=CC=CC=O + [H] (hydrogen atom)", "bond_dissociation_enthalpy_ev": 3.152}

C=CCC=CC=Cc1ccncc1:

{"bond": "C-C", "radicals_formed": "[CH]=CCC=C + [CH]=Cc1ccncc1", "bond_dissociation_enthalpy_ev": 5.116}
{"bond": "C-C", "radicals_formed": "[CH]=CC=CCC=C + [c]1ccncc1", "bond_dissociation_enthalpy_ev": 5.108}
{"bond": "C-H", "radicals_formed": "C=CCC=CC=Cc1[c]cncc1 + [H] (hydrogen atom)", "bond_dissociation_enthalpy_ev": 4.878}
{"bond": "C-H", "radicals_formed": "[CH]=CCC=CC=Cc1ccncc1 + [H] (hydrogen atom)", "bond_dissociation_enthalpy_ev": 4.841}
{"bond": "C-H", "radicals_formed": "C=CC[C]=CC=Cc1ccncc1 + [H] (hydrogen atom)", "bond_dissociation_enthalpy_ev": 4.742}
{"bond": "C-H", "radicals_formed": "C=[C]CC=CC=Cc1ccncc1 + [H] (hydrogen atom)", "bond_dissociation_enthalpy_ev": 4.688}
{"bond": "C-H", "radicals_formed": "C=CCC=CC=Cc1c[c]ncc1 + [H] (hydrogen atom)", "bond_dissociation_enthalpy_ev": 4.661}
{"bond": "C-H", "radicals_formed": "C=CCC=CC=[C]c1ccncc1 + [H] (hydrogen atom)", "bond_dissociation_enthalpy_ev": 4.606}
{"bond": "C-H", "radicals_formed": "C=CCC=C[C]=Cc1ccncc1 + [H] (hydrogen atom)", "bond_dissociation_enthalpy_ev": 4.410}
{"bond": "C-H", "radicals_formed": "C=CCC=[C]C=Cc1ccncc1 + [H] (hydrogen atom)", "bond_dissociation_enthalpy_ev": 4.253}
{"bond": "C-C", "radicals_formed": "[CH2]C=C (allyl radical) + [CH]=CC=Cc1ccncc1", "bond_dissociation_enthalpy_ev": 3.792}
{"bond": "C-C", "radicals_formed": "[CH]=C (vinyl radical) + [CH2]C=CC=Cc1ccncc1", "bond_dissociation_enthalpy_ev": 3.390}
{"bond": "C-H", "radicals_formed": "C=C[CH]C=CC=Cc1ccncc1 + [H] (hydrogen atom)", "bond_dissociation_enthalpy_ev": 3.121}

CC#CC=CC=CN:

{"bond": "C-C", "radicals_formed": "[C]#CC + [CH]=CC=CN", "bond_dissociation_enthalpy_ev": 6.077}
{"bond": "C-C", "radicals_formed": "[CH]=CC#CC + [CH]=CN", "bond_dissociation_enthalpy_ev": 5.281}
{"bond": "C-C", "radicals_formed": "[CH3] (methyl radical) + [C]#CC=CC=CN", "bond_dissociation_enthalpy_ev": 4.942}
{"bond": "C-H", "radicals_formed": "CC#CC=CC=[C]N + [H] (hydrogen atom)", "bond_dissociation_enthalpy_ev": 4.668}
{"bond": "C-N", "radicals_formed": "[CH]=CC=CC#CC + [NH2] (amino radical)", "bond_dissociation_enthalpy_ev": 4.507}
{"bond": "C-H", "radicals_formed": "CC#CC=[C]C=CN + [H] (hydrogen atom)", "bond_dissociation_enthalpy_ev": 4.439}
{"bond": "C-H", "radicals_formed": "CC#C[C]=CC=CN + [H] (hydrogen atom)", "bond_dissociation_enthalpy_ev": 4.438}
{"bond": "C-H", "radicals_formed": "CC#CC=C[C]=CN + [H] (hydrogen atom)", "bond_dissociation_enthalpy_ev": 4.428}
{"bond": "C-H", "radicals_formed": "[CH2]C#CC=CC=CN + [H] (hydrogen atom)", "bond_dissociation_enthalpy_ev": 3.719}
{"bond": "N-H", "radicals_formed": "CC#CC=CC=C[NH] + [H] (hydrogen atom)", "bond_dissociation_enthalpy_ev": 3.448}